Computed conformers (gas phase, atoms numbered as in the SMILES, hydrogens last, ±0.1 kcal/mol)

**O=C(N[C@@H]1C[C@@H]2CNCC[C@@H]2CN1)N[C@]12COCC[C@]13CCN[C@@H]32**

conformer,shape,relative energy (kcal/mol)
1,O1-C2-N3-C4 24°; C2-N3-C4-C5 -179°; O1-C2-N14-C15 -161°; C2-N14-C15-C16 -94°; hydrogen bond N23-H···N13 2.27 Å,0.00
2,O1-C2-N3-C4 151°; C2-N3-C4-C5 -163°; O1-C2-N14-C15 5°; C2-N14-C15-C16 74°; hydrogen bond N14-H···N13 2.06 Å,0.91
3,O1-C2-N3-C4 155°; C2-N3-C4-C5 -164°; O1-C2-N14-C15 8°; C2-N14-C15-C16 74°; hydrogen bond N14-H···N13 2.05 Å,1.87
4,O1-C2-N3-C4 13°; C2-N3-C4-C5 -172°; O1-C2-N14-C15 9°; C2-N14-C15-C16 74°,4.15
5,O1-C2-N3-C4 -14°; C2-N3-C4-C5 -76°; O1-C2-N14-C15 -6°; C2-N14-C15-C16 85°,4.95

**O=C(N[C@@H]1C[C@@H]2CNCN[C@@H]2C1)[C@@H]1CCCNC1**

conformer,shape,relative energy (kcal/mol)
1,O1-C2-N3-C4 -1°; C2-N3-C4-C5 -79°; O1-C2-C13-C14 48°; C5 on C6 equatorial; C12 on C11 axial; C2 on C13 equatorial,0.00
2,O1-C2-N3-C4 1°; C2-N3-C4-C5 -71°; O1-C2-C13-C14 177°; C5 on C6 equatorial; C12 on C11 axial; C2 on C13 equatorial,0.68
3,O1-C2-N3-C4 -1°; C2-N3-C4-C5 62°; O1-C2-C13-C14 -128°; C5 on C6 equatorial; C12 on C11 axial; C2 on C13 equatorial,1.85
4,O1-C2-N3-C4 -172°; C2-N3-C4-C5 -159°; O1-C2-C13-C14 28°; C5 on C6 equatorial; C12 on C11 axial; C2 on C13 equatorial,2.87
5,O1-C2-N3-C4 2°; C2-N3-C4-C5 -162°; O1-C2-C13-C14 55°,3.00

**O=C(N[C@@H]1C[C@@H]2CNCN[C@H]2C1)[C@@H]1CCCNC1**

conformer,shape,relative energy (kcal/mol)
1,O1-C2-N3-C4 1°; C2-N3-C4-C5 -164°; O1-C2-C13-C14 55°; C5 on C6 equatorial; C12 on C11 equatorial; C2 on C13 equatorial,0.00
2,O1-C2-N3-C4 5°; C2-N3-C4-C5 -165°; O1-C2-C13-C14 -109°; C5 on C6 equatorial; C12 on C11 equatorial; C2 on C13 equatorial,1.46
3,O1-C2-N3-C4 -1°; C2-N3-C4-C5 66°; O1-C2-C13-C14 59°; C5 on C6 equatorial; C12 on C11 equatorial; C2 on C13 equatorial,2.58
4,O1-C2-N3-C4 -1°; C2-N3-C4-C5 -166°; O1-C2-C13-C14 58°; C5 on C6 equatorial; C12 on C11 equatorial; C2 on C13 equatorial,2.59
5,O1-C2-N3-C4 169°; C2-N3-C4-C5 -68°; O1-C2-C13-C14 52°; C5 on C6 equatorial; C12 on C11 equatorial; C2 on C13 equatorial,3.66